Bonds broken and formed, computed (isolated molecules, 298.15 K, bond dissociation enthalpies in kJ/mol, ±2 kJ/mol)

Cc1coc(O)n1 + chloromethane, CCl → COc1nc(C)co1 + hydrogen chloride, Cl
Broken: O-H in Cc1coc(O)n1 321, C-Cl in chloromethane, CCl 350
Formed: O-C in COc1nc(C)co1 230, H-Cl in hydrogen chloride, Cl 431
ΔH = 671 - 661 = 10 kJ/mol

Cc1coc([N+](=O)[O-])n1 + hydrogen peroxide, OO → water, O + O=[N+]([O-])c1nc(CO)co1
Broken: H-C in Cc1coc([N+](=O)[O-])n1 386, O-O in hydrogen peroxide, OO 210
Formed: H-O in water, O 496, C-O in O=[N+]([O-])c1nc(CO)co1 347
ΔH = 596 - 843 = -247 kJ/mol

Cc1cocn1 + bromine, BrBr → Brc1cocn1 + bromomethane, CBr
Broken: C-C in Cc1cocn1 467, Br-Br in bromine, BrBr 192
Formed: C-Br in Brc1cocn1 356, C-Br in bromomethane, CBr 294
ΔH = 659 - 650 = 9 kJ/mol

Cc1nc(Br)co1 + water, O → Oc1nc(Br)co1 + methane, C
Broken: C-C in Cc1nc(Br)co1 480, O-H in water, O 496
Formed: C-O in Oc1nc(Br)co1 512, C-H in methane, C 438
ΔH = 976 - 950 = 26 kJ/mol